# Vibrations of C[C@H](COc1conn1)N1c2nn[nH]c2[C@@H]2NCS[C@@H]21, C10H13N7O2S (calculated, isolated molecules, harmonic)

Frequencies (harmonic, cm-1): 27, 38, 58, 71, 79, 83, 122, 144, 174, 233, 234, 253, 266, 292, 323, 359, 377, 410, 462, 468, 532, 554, 580, 603, 631, 636, 686, 692, 698, 708, 718, 732, 742, 774, 780, 809, 848, 865, 908, 935, 950, 975, 981, 1020, 1032, 1042, 1062, 1072, 1086, 1112, 1136, 1142, 1156, 1177, 1185, 1199, 1215, 1245, 1269, 1284, 1287, 1308, 1317, 1328, 1338, 1361, 1389, 1393, 1409, 1420, 1422, 1455, 1485, 1498, 1502, 1504, 1515, 1579, 1639, 1650, 3043, 3062, 3069, 3076, 3095, 3103, 3120, 3129, 3141, 3156, 3303, 3524, 3665
Zero-point energy: 159.4 kcal/mol
Entropy at 298.15 K (vibrations below 60 cm^-1 counted as 60): 551.7 J/(mol K)
Rotational constants (GHz): 0.452, 0.320, 0.286